Calculated geometry and vibrations (isolated molecules, Å, at the energy minimum)

CNc1c(S(=O)(=O)c2cccc3n[nH]nc23)ccnc1[N+](=O)[O-], C12H10N6O4S:

Frequencies (harmonic, cm-1): 18, 28, 38, 55, 79, 112, 132, 153, 163, 197, 215, 226, 244, 265, 267, 274, 294, 314, 323, 364, 376, 418, 467, 510, 537, 549, 559, 573, 580, 602, 633, 646, 648, 655, 675, 722, 739, 766, 778, 798, 822, 824, 856, 865, 903, 945, 974, 981, 996, 1003, 1057, 1079, 1130, 1140, 1156, 1165, 1181, 1192, 1193, 1227, 1251, 1257, 1286, 1308, 1326, 1345, 1373, 1403, 1418, 1450, 1456, 1462, 1496, 1503, 1504, 1530, 1538, 1554, 1597, 1597, 1628, 1637, 1661, 3041, 3121, 3152, 3200, 3207, 3212, 3222, 3229, 3560, 3648
Zero-point energy: 6.376 eV
Entropy at 298.15 K (vibrations below 60 cm^-1 counted as 60): 587.5 J/(mol K)
Rotational constants (GHz): 0.381, 0.188, 0.185

33
CNc1c(S(=O)(=O)c2cccc3n[nH]nc23)ccnc1[N+](=O)[O-]
C -3.308 1.063 0.795
N -2.105 0.639 0.096
C -1.606 -0.623 0.108
C -0.699 -1.081 -0.882
S -0.001 0.015 -2.076
O 0.681 -0.767 -3.055
O -1.010 0.959 -2.479
C 1.187 0.898 -1.126
C 1.055 2.250 -0.939
C 2.012 2.996 -0.194
C 3.102 2.399 0.384
C 3.241 1.006 0.205
N 4.194 0.167 0.659
N 3.789 -0.992 0.183
N 2.684 -1.038 -0.537
C 2.305 0.254 -0.541
C -0.277 -2.400 -0.917
C -0.750 -3.284 0.041
N -1.539 -2.876 1.033
C -1.908 -1.618 1.065
N -2.631 -1.269 2.303
O -2.125 -0.384 2.983
O -3.642 -1.888 2.577
H -4.060 0.272 0.811
H -3.720 1.908 0.251
H -3.096 1.369 1.816
H -1.928 1.121 -0.772
H 0.209 2.756 -1.380
H 1.860 4.059 -0.085
H 3.826 2.960 0.955
H 4.314 -1.831 0.363
H 0.415 -2.712 -1.684
H -0.468 -4.326 0.041

CCOCc1cccs1, C7H10OS:

Frequencies (harmonic, cm-1): 31, 61, 79, 174, 233, 252, 307, 351, 473, 515, 573, 658, 684, 713, 766, 825, 841, 869, 874, 915, 1009, 1046, 1063, 1098, 1143, 1147, 1190, 1204, 1255, 1304, 1313, 1382, 1398, 1409, 1438, 1482, 1492, 1495, 1509, 1532, 1580, 2987, 2999, 3035, 3051, 3100, 3132, 3137, 3205, 3225, 3255
Zero-point energy: 4.266 eV
Entropy at 298.15 K (vibrations below 60 cm^-1 counted as 60): 402.8 J/(mol K)
Rotational constants (GHz): 2.810, 0.803, 0.769

19
CCOCc1cccs1
C -1.532 2.724 -0.139
C -1.223 1.262 0.067
O -0.974 0.685 -1.204
C -0.746 -0.707 -1.135
C 0.508 -1.073 -0.402
C 0.635 -1.871 0.701
C 1.981 -2.005 1.140
C 2.849 -1.295 0.361
S 2.039 -0.470 -0.902
H -2.404 2.843 -0.779
H -0.688 3.225 -0.609
H -1.732 3.204 0.818
H -0.351 1.135 0.715
H -2.068 0.745 0.539
H -1.585 -1.211 -0.641
H -0.703 -1.046 -2.168
H -0.211 -2.344 1.179
H 2.288 -2.591 1.991
H 3.917 -1.209 0.466

CC(C)(C)C(=O)CC=O, C7H12O2:

Frequencies (harmonic, cm-1): 37, 60, 94, 176, 206, 244, 256, 262, 287, 343, 351, 373, 452, 483, 575, 660, 752, 834, 876, 956, 961, 968, 980, 1027, 1059, 1074, 1112, 1204, 1245, 1262, 1271, 1336, 1402, 1406, 1409, 1433, 1462, 1486, 1489, 1492, 1508, 1514, 1526, 1747, 1783, 2968, 3034, 3036, 3044, 3065, 3111, 3113, 3118, 3120, 3123, 3132, 3159
Zero-point energy: 4.864 eV
Entropy at 298.15 K (vibrations below 60 cm^-1 counted as 60): 420.8 J/(mol K)
Rotational constants (GHz): 2.553, 1.081, 0.969

21
CC(C)(C)C(=O)CC=O
C -0.499 -1.344 -0.570
C 0.544 -0.225 -0.474
C 0.406 0.721 -1.672
C 1.945 -0.818 -0.442
C 0.293 0.558 0.807
O 1.120 0.663 1.685
C -1.079 1.189 1.015
C -1.783 0.458 2.135
O -2.891 -0.006 2.033
H -0.410 -2.034 0.270
H -0.336 -1.908 -1.488
H -1.519 -0.960 -0.588
H -0.597 1.137 -1.756
H 0.614 0.168 -2.588
H 1.118 1.544 -1.605
H 2.699 -0.037 -0.367
H 2.070 -1.480 0.412
H 2.121 -1.387 -1.355
H -0.903 2.213 1.348
H -1.714 1.184 0.135
H -1.202 0.364 3.067

CNS(=O)(=O)c1onc(C(F)(F)F)c1CC(F)(F)F, C7H6F6N2O3S:

Frequencies (harmonic, cm-1): 15, 39, 52, 55, 71, 90, 98, 120, 128, 171, 183, 226, 243, 255, 264, 296, 361, 375, 400, 422, 437, 466, 504, 524, 537, 546, 566, 595, 604, 647, 663, 684, 738, 764, 806, 852, 857, 926, 978, 992, 1105, 1126, 1146, 1154, 1163, 1190, 1206, 1210, 1220, 1246, 1280, 1302, 1339, 1408, 1412, 1455, 1469, 1472, 1483, 1511, 1525, 1537, 1642, 3045, 3098, 3135, 3158, 3174, 3583
Zero-point energy: 4.175 eV
Entropy at 298.15 K (vibrations below 60 cm^-1 counted as 60): 576.0 J/(mol K)
Rotational constants (GHz): 0.479, 0.280, 0.211

25
CNS(=O)(=O)c1onc(C(F)(F)F)c1CC(F)(F)F
C 2.214 0.827 -2.515
N 0.752 0.805 -2.537
S -0.031 -0.562 -2.206
O -1.423 -0.286 -2.295
O 0.602 -1.616 -2.911
C 0.255 -0.884 -0.488
O 1.403 -1.507 -0.169
N 1.448 -1.685 1.197
C 0.341 -1.162 1.654
C 0.053 -1.221 3.126
F 0.934 -1.962 3.774
F -1.165 -1.742 3.329
F 0.054 -0.001 3.663
C -0.481 -0.616 0.626
C -1.797 0.079 0.739
C -1.646 1.581 0.799
F -1.042 2.066 -0.301
F -0.915 1.974 1.843
F -2.836 2.171 0.889
H 2.615 0.811 -1.501
H 2.543 1.730 -3.020
H 2.579 -0.035 -3.062
H 0.278 1.609 -2.150
H -2.319 -0.228 1.642
H -2.417 -0.147 -0.125

COC(=O)c1cccc2c1NCC[C@@H]([N+](=O)[O-])S2, C11H12N2O4S:

Frequencies (harmonic, cm-1): 18, 28, 55, 65, 110, 135, 149, 169, 196, 221, 229, 244, 275, 309, 342, 346, 359, 382, 430, 466, 506, 527, 561, 591, 605, 708, 733, 743, 748, 772, 780, 803, 838, 851, 873, 893, 908, 953, 982, 994, 1025, 1046, 1100, 1111, 1138, 1151, 1179, 1186, 1220, 1236, 1243, 1264, 1285, 1306, 1310, 1338, 1352, 1387, 1403, 1417, 1465, 1467, 1480, 1484, 1497, 1506, 1508, 1554, 1607, 1627, 1640, 1743, 3036, 3048, 3068, 3098, 3107, 3120, 3152, 3182, 3193, 3210, 3231, 3525
Zero-point energy: 6.270 eV
Entropy at 298.15 K (vibrations below 60 cm^-1 counted as 60): 536.5 J/(mol K)
Rotational constants (GHz): 0.792, 0.241, 0.211

30
COC(=O)c1cccc2c1NCC[C@@H]([N+](=O)[O-])S2
C -3.463 -3.089 -1.330
O -3.086 -1.874 -0.674
C -1.776 -1.760 -0.421
O -0.986 -2.625 -0.747
C -1.438 -0.500 0.283
C -2.477 0.330 0.717
C -2.215 1.524 1.361
C -0.896 1.885 1.609
C 0.154 1.058 1.223
C -0.091 -0.137 0.516
N 0.970 -0.924 0.095
C 1.935 -0.341 -0.841
C 3.155 0.279 -0.181
C 2.925 1.544 0.626
N 2.653 2.717 -0.282
O 1.618 2.705 -0.929
O 3.499 3.598 -0.315
S 1.713 1.455 1.945
H -4.541 -3.041 -1.424
H -3.164 -3.948 -0.736
H -2.994 -3.150 -2.309
H -3.494 0.027 0.525
H -3.024 2.166 1.678
H -0.667 2.801 2.135
H 0.619 -1.802 -0.262
H 1.453 0.384 -1.498
H 2.290 -1.161 -1.464
H 3.900 0.502 -0.950
H 3.590 -0.447 0.506
H 3.839 1.825 1.143

CSc1ccc2cc(CO)oc2c1, C10H10O2S:

Frequencies (harmonic, cm-1): 46, 65, 73, 129, 159, 220, 243, 257, 292, 316, 338, 363, 410, 443, 481, 559, 614, 651, 705, 736, 755, 757, 807, 833, 854, 855, 914, 963, 964, 976, 991, 995, 1057, 1083, 1150, 1157, 1200, 1219, 1265, 1305, 1329, 1357, 1370, 1373, 1420, 1460, 1477, 1495, 1502, 1510, 1617, 1655, 1660, 3026, 3044, 3130, 3132, 3148, 3181, 3201, 3225, 3259, 3835
Zero-point energy: 4.873 eV
Entropy at 298.15 K (vibrations below 60 cm^-1 counted as 60): 457.1 J/(mol K)
Rotational constants (GHz): 1.743, 0.352, 0.299

23
CSc1ccc2cc(CO)oc2c1
C 0.226 3.807 -1.670
S -0.952 3.666 -0.326
C -0.827 1.968 0.115
C -1.658 1.551 1.177
C -1.659 0.244 1.626
C -0.811 -0.679 1.006
C -0.503 -2.077 1.165
C 0.431 -2.368 0.232
C 1.178 -3.600 -0.121
O 2.572 -3.477 0.114
O 0.755 -1.262 -0.524
C -0.003 -0.237 -0.040
C 0.023 1.066 -0.515
H 1.236 3.573 -1.338
H -0.052 3.173 -2.509
H 0.190 4.847 -1.986
H -2.305 2.280 1.646
H -2.303 -0.050 2.443
H -0.912 -2.768 1.881
H 0.987 -3.860 -1.166
H 0.827 -4.417 0.504
H 2.885 -2.719 -0.386
H 0.676 1.342 -1.328